Computed vibrations (isolated molecules, harmonic)

fluoromethylacetylene (C#CCF), C3H3F:

Harmonic vibrations (cm^-1): 200, 301, 547, 646, 696, 950, 1038, 1073, 1278, 1411, 1509, 2186, 3072, 3121, 3465
Zero-point energy: 1.332 eV
Entropy at 298.15 K (vibrations below 60 cm^-1 counted as 60): 279.8 J/(mol K)
Rotational constants (GHz): 35.816, 4.621, 4.201

COC(=O)COC(=N)COc1ccccc1, C11H13NO4:

Harmonic vibrations (cm^-1): 25, 34, 47, 54, 87, 118, 151, 162, 194, 226, 257, 280, 309, 338, 368, 420, 446, 516, 526, 574, 580, 584, 624, 684, 705, 726, 767, 799, 841, 882, 901, 913, 918, 982, 999, 1014, 1017, 1044, 1046, 1058, 1065, 1110, 1121, 1148, 1170, 1186, 1203, 1220, 1251, 1264, 1292, 1301, 1329, 1352, 1364, 1414, 1441, 1475, 1482, 1488, 1495, 1497, 1509, 1534, 1639, 1651, 1737, 1814, 3056, 3068, 3091, 3117, 3151, 3152, 3184, 3186, 3192, 3204, 3210, 3213, 3514
Zero-point energy: 6.330 eV
Entropy at 298.15 K (vibrations below 60 cm^-1 counted as 60): 518.9 J/(mol K)
Rotational constants (GHz): 0.915, 0.307, 0.247

CC(C)(C)[C@@]1(Cl)COC[C@@H]1C[C@@H]1C[C@@H]2CCN[C@@H]2CN1, C16H29ClN2O:

Harmonic vibrations (cm^-1): 26, 35, 52, 84, 101, 121, 130, 141, 156, 191, 206, 214, 222, 241, 255, 271, 288, 305, 340, 342, 347, 356, 362, 388, 421, 430, 466, 477, 501, 549, 571, 596, 633, 664, 696, 703, 785, 805, 820, 832, 852, 876, 881, 915, 927, 938, 951, 953, 962, 964, 970, 985, 1008, 1010, 1030, 1035, 1051, 1054, 1066, 1069, 1091, 1102, 1124, 1127, 1142, 1151, 1160, 1179, 1187, 1202, 1215, 1229, 1243, 1252, 1253, 1261, 1265, 1272, 1287, 1298, 1305, 1324, 1330, 1336, 1347, 1354, 1368, 1379, 1387, 1393, 1395, 1400, 1402, 1405, 1406, 1420, 1433, 1445, 1479, 1480, 1485, 1489, 1494, 1497, 1499, 1508, 1509, 1515, 1521, 1527, 1531, 1537, 2952, 3002, 3011, 3016, 3021, 3027, 3029, 3034, 3034, 3036, 3047, 3047, 3056, 3068, 3070, 3072, 3077, 3088, 3098, 3106, 3107, 3110, 3115, 3117, 3119, 3122, 3146, 3466, 3566
Zero-point energy: 12.046 eV
Entropy at 298.15 K (vibrations below 60 cm^-1 counted as 60): 600.6 J/(mol K)
Rotational constants (GHz): 0.636, 0.151, 0.146